Conformers, calculated (isolated molecules, atoms numbered as in the SMILES, hydrogens last, ±0.4 kJ/mol):

N#CCC(=O)/N=C/CCl

| conformer | shape | ΔE (kJ/mol) |
| --- | --- | --- |
| 1 | C2-C3-C4-O5 137°; C3-C4-N6-C7 120°; N6-C7-C8-Cl9 -129° | 0.00 |
| 2 | C2-C3-C4-O5 134°; C3-C4-N6-C7 124°; N6-C7-C8-Cl9 128° | 1.61 |
| 3 | C2-C3-C4-O5 7°; C3-C4-N6-C7 137°; N6-C7-C8-Cl9 123° | 2.79 |

14
N#CCC(=O)/N=C/CCl conformer 1, 0.00 kJ/mol
N -0.1529 2.9269 -0.4936
C -0.9541 2.1419 -0.2157
C -1.9319 1.1267 0.1655
C -1.2629 -0.1636 0.6232
O -1.6398 -0.7759 1.5868
N -0.2620 -0.6117 -0.2532
C 0.9195 -0.7359 0.1923
C 2.0105 -1.2236 -0.6980
Cl 2.8592 -2.5664 0.1079
H -2.5629 1.4909 0.9715
H -2.5575 0.8969 -0.6975
H 1.1868 -0.4892 1.2212
H 2.7429 -0.4390 -0.8716
H 1.6051 -1.5780 -1.6388

14
N#CCC(=O)/N=C/CCl conformer 2, 1.61 kJ/mol
N -2.4088 -1.2098 1.3128
C -1.2821 -1.4657 1.3374
C 0.1485 -1.7574 1.3734
C 0.9821 -0.6086 0.8228
O 1.9688 -0.2037 1.3797
N 0.5572 -0.1673 -0.4411
C 0.2684 1.0610 -0.5810
C -0.1041 1.6000 -1.9192
Cl -1.6496 2.4746 -1.7932
H 0.4686 -1.9584 2.3917
H 0.3412 -2.6381 0.7597
H 0.2824 1.7632 0.2540
H 0.6416 2.3147 -2.2596
H -0.2141 0.7955 -2.6372

14
N#CCC(=O)/N=C/CCl conformer 3, 2.79 kJ/mol
N -3.9226 -0.2505 1.8812
C -2.8610 -0.5175 1.5137
C -1.5315 -0.8884 1.0454
C -0.6447 0.3103 0.7686
O -0.9308 1.4467 1.0307
N 0.6065 -0.0910 0.2344
C 1.0423 0.6060 -0.7358
C 2.3778 0.3212 -1.3295
Cl 2.1795 -0.0024 -3.0716
H -1.6071 -1.4916 0.1405
H -1.0321 -1.5083 1.7903
H 0.4654 1.4271 -1.1649
H 3.0298 1.1864 -1.2385
H 2.8283 -0.5480 -0.8646

N#CCC(=O)/N=C\CCl

| conformer | shape | ΔE (kJ/mol) |
| --- | --- | --- |
| 1 | C2-C3-C4-O5 129°; C3-C4-N6-C7 103°; N6-C7-C8-Cl9 137° | 0.00 |
| 2 | C2-C3-C4-O5 -122°; C3-C4-N6-C7 -110°; N6-C7-C8-Cl9 150° | 2.90 |
| 3 | C2-C3-C4-O5 10°; C3-C4-N6-C7 127°; N6-C7-C8-Cl9 -133° | 6.15 |

14
N#CCC(=O)/N=C\CCl conformer 1, 0.00 kJ/mol
N 1.1764 -1.3444 1.8326
C 1.5193 -0.9646 0.7960
C 1.8645 -0.4301 -0.5179
C 0.6914 0.3622 -1.0960
O 0.8233 1.4785 -1.5262
N -0.4835 -0.3825 -1.1918
C -1.4480 -0.2698 -0.3769
C -1.4840 0.6195 0.8293
Cl -3.0688 1.4221 0.9155
H 2.7218 0.2335 -0.4471
H 2.1000 -1.2551 -1.1899
H -2.3297 -0.8807 -0.5492
H -0.7184 1.3880 0.7904
H -1.3642 0.0234 1.7313

14
N#CCC(=O)/N=C\CCl conformer 2, 2.90 kJ/mol
N -2.5256 0.4980 0.6196
C -1.9144 -0.4729 0.4789
C -1.0886 -1.6574 0.2557
C 0.3029 -1.2487 -0.2200
O 0.7673 -1.6310 -1.2634
N 1.0137 -0.5028 0.7228
C 1.2579 0.7307 0.5568
C 0.8183 1.5585 -0.6161
Cl 0.5881 3.2456 -0.1149
H -0.9975 -2.2091 1.1906
H -1.5397 -2.2926 -0.5013
H 1.8492 1.2383 1.3133
H -0.1176 1.2006 -1.0356
H 1.5861 1.5430 -1.3865

14
N#CCC(=O)/N=C\CCl conformer 3, 6.15 kJ/mol
N 3.0993 -0.8203 2.2442
C 2.1443 -0.2434 1.9466
C 0.9571 0.5130 1.5686
C -0.0719 -0.3378 0.8437
O -0.0205 -1.5371 0.7588
N -1.1505 0.4370 0.3850
C -1.5018 0.3897 -0.8353
C -0.8347 -0.3800 -1.9346
Cl -0.6406 0.6936 -3.3438
H 0.4818 0.9313 2.4560
H 1.2369 1.3566 0.9369
H -2.3731 0.9686 -1.1293
H 0.1407 -0.7613 -1.6550
H -1.4670 -1.2097 -2.2419

N#CCC(=O)/N=C/O

| conformer | shape | ΔE (kJ/mol) |
| --- | --- | --- |
| 1 | C2-C3-C4-O5 131°; C3-C4-N6-C7 148°; N6-C7-O8-H12 -1° | 0.00 |
| 2 | C2-C3-C4-O5 -3°; C3-C4-N6-C7 -157°; N6-C7-O8-H12 2° | 1.33 |
| 3 | C2-C3-C4-O5 126°; C3-C4-N6-C7 139°; N6-C7-O8-H12 177° | 17.68 |
| 4 | C2-C3-C4-O5 5°; C3-C4-N6-C7 154°; N6-C7-O8-H12 179° | 18.15 |

12
N#CCC(=O)/N=C/O conformer 1, 0.00 kJ/mol
N -0.7559 0.5857 -2.7898
C -0.4255 1.0563 -1.7877
C 0.0208 1.6363 -0.5238
C 0.5467 0.5765 0.4324
O 1.6023 0.7018 1.0016
N -0.3541 -0.4826 0.6212
C 0.1759 -1.6204 0.8286
O -0.5483 -2.6984 1.0791
H 0.8017 2.3702 -0.7008
H -0.8288 2.1274 -0.0479
H 1.2424 -1.8220 0.8080
H -1.4771 -2.4308 1.0790

12
N#CCC(=O)/N=C/O conformer 2, 1.33 kJ/mol
N 3.4464 0.9516 -1.3091
C 2.3707 0.5404 -1.2235
C 1.0120 0.0169 -1.1567
C 0.4318 0.0385 0.2439
O 1.0422 0.4037 1.2150
N -0.8884 -0.4641 0.2484
C -1.6028 -0.0722 1.2271
O -2.8433 -0.4964 1.4024
H 0.3578 0.5887 -1.8149
H 0.9899 -1.0116 -1.5168
H -1.2814 0.6332 1.9871
H -3.0350 -1.1289 0.6971

12
N#CCC(=O)/N=C/O conformer 3, 17.68 kJ/mol
N -1.1359 2.5438 -0.9263
C -1.2645 1.7208 -0.1253
C -1.3872 0.6844 0.8967
C -0.1877 -0.2521 0.8797
O 0.4609 -0.4760 1.8723
N 0.0126 -0.8601 -0.3643
C 1.2197 -0.9527 -0.7347
O 1.5177 -1.5892 -1.8650
H -1.4679 1.1362 1.8811
H -2.2833 0.0982 0.6924
H 2.0539 -0.5267 -0.1770
H 2.4615 -1.5266 -2.0297

12
N#CCC(=O)/N=C/O conformer 4, 18.15 kJ/mol
N 2.1625 0.5605 -3.1095
C 1.4790 0.0477 -2.3325
C 0.6302 -0.6334 -1.3624
C -0.0185 0.3107 -0.3690
O 0.0718 1.5107 -0.4289
N -0.7734 -0.4063 0.5830
C -0.9017 0.1882 1.6961
O -1.6443 -0.3615 2.6533
H -0.1637 -1.1765 -1.8754
H 1.2083 -1.3777 -0.8151
H -0.4276 1.1425 1.9248
H -1.6226 0.1950 3.4358